Bonds broken and formed, computed (gas phase, 298.15 K, bond dissociation enthalpies in kJ/mol, from a machine-learned potential, ±2 kJ/mol)

CCCCN[N+](=O)[O-] + F (hydrogen fluoride) → O=[N+]([O-])NCCCCF + [H][H] (hydrogen): ΔH 87 kJ/mol
  broken: C-H in CCCCN[N+](=O)[O-] 426, F-H in F (hydrogen fluoride) 570
  formed: C-F in O=[N+]([O-])NCCCCF 474, H-H in [H][H] (hydrogen) 435

COC(=O)CC(O)CO + OO (hydrogen peroxide) → COC(=O)C(O)C(O)CO + O (water): ΔH -262 kJ/mol
  broken: C-H in COC(=O)CC(O)CO 404, O-O in OO (hydrogen peroxide) 210
  formed: C-O in COC(=O)C(O)C(O)CO 380, H-O in O (water) 496

Cc1ncc(C(F)F)o1 + [H][H] (hydrogen) → C (methane) + FC(F)c1cnco1: ΔH -19 kJ/mol
  broken: C-C in Cc1ncc(C(F)F)o1 481, H-H in [H][H] (hydrogen) 435
  formed: C-H in C (methane) 438, C-H in FC(F)c1cnco1 497